**Geometry, computed (gas phase, Å, at the energy minimum)**

17
C6H4F3NO3
O -0.501 1.865 -0.593
O 0.510 -2.033 0.660
C 0.053 0.716 -0.126
H -1.918 -0.131 -0.564
H 0.726 3.170 0.453
N -0.842 5.058 -1.531
C -0.699 -1.628 0.177
C -0.935 -0.369 -0.191
F 1.815 -3.582 1.400
C -0.308 4.125 -1.108
H 1.283 2.754 -1.169
C 0.402 2.967 -0.566
F 0.360 -4.122 -0.094
H -1.461 -2.390 0.106
O 1.187 0.653 0.269
C 0.599 -3.353 0.967
F -0.274 -3.700 1.910

Structure: N#CCOC(=O)/C=C\OC(F)(F)F

50
C17H26ClNO5
C 2.570 -2.347 1.496
H 1.658 -2.611 0.964
H -1.610 3.199 -2.804
C 1.918 0.498 -1.266
H -3.666 0.868 -1.832
C 1.666 1.184 2.529
C 0.690 -0.003 -0.578
H 1.350 0.867 3.522
H -1.351 -0.313 3.304
H -2.050 0.899 -3.554
H -0.826 2.354 -5.085
C -1.638 -0.713 -0.812
H -1.705 2.127 -1.402
H 2.891 -3.207 2.081
H 1.795 0.495 -2.342
C -0.532 -0.768 1.380
C 1.897 -0.048 1.633
C -0.285 1.608 -4.472
H -4.655 -0.432 -2.530
H 4.382 -0.664 2.470
H 3.400 -0.137 3.839
O 2.833 1.967 2.707
C -1.124 2.371 -2.289
C 0.655 -0.313 0.797
H -5.276 0.387 -0.328
O 0.813 1.225 -4.777
H 3.836 -1.843 3.682
C -2.785 -1.105 -1.708
H 0.253 -1.087 3.356
O -4.660 -0.334 -0.464
H -2.408 -1.194 -2.727
H -3.554 -1.159 0.671
H 0.867 1.789 2.096
O -0.372 0.044 -2.705
N 2.331 -1.226 2.390
H 3.047 2.348 1.851
C -3.982 -0.170 -1.711
C 3.551 -0.947 3.134
O -2.773 -1.425 1.180
C -0.459 -0.194 -1.348
H 2.809 -0.058 -0.996
C -1.037 1.176 -3.230
C -0.702 -1.061 2.846
H 2.712 0.243 0.956
H -0.130 2.685 -1.976
H -3.146 -2.095 -1.417
Cl 2.296 2.226 -0.832
H 3.356 -2.126 0.755
H -1.195 -2.022 2.980
C -1.658 -0.954 0.565

Structure: Cc1c(O)c(CCO)c(O[C@@H](C)C=O)c(CCl)c1[C@@H](CO)N(C)C

50
C17H26ClNO5
C -0.719 3.090 -3.394
O 1.642 -0.601 2.053
C 3.979 -0.176 2.277
C -2.926 -0.129 -1.281
C -0.229 0.796 -3.162
Cl 2.609 2.034 -0.603
H -0.906 2.924 -4.453
C 3.224 -2.237 1.165
H -2.892 2.338 -0.490
O -1.535 3.481 0.594
C 2.890 -0.783 1.407
C -0.432 -1.462 1.245
H 4.148 -2.384 0.574
H -1.220 -2.589 2.873
C -0.868 2.110 -1.212
H 0.217 -4.689 2.336
C -1.543 -1.283 0.414
C 1.347 1.832 0.693
C -0.231 -4.005 1.616
O -2.557 -2.180 0.377
H 4.964 -0.380 1.858
H 2.892 -0.294 0.428
C 0.400 0.702 0.456
H -3.824 -0.036 -0.666
H 3.926 -0.599 3.278
C -2.007 2.954 -0.643
H -2.890 0.680 -2.002
H -0.507 -0.150 -2.706
H 0.339 3.362 -3.265
H 0.841 0.971 -2.978
H -2.262 3.765 -1.326
C -0.720 0.839 -0.387
H 0.393 -3.997 0.729
N -1.061 1.882 -2.655
H 3.853 0.902 2.339
O -1.507 -4.522 1.196
H -1.964 -4.854 1.971
H -0.386 0.718 -4.237
H 1.899 1.682 1.613
H -2.278 3.855 1.069
H -3.021 -1.074 -1.815
H 0.043 2.705 -1.085
C 0.547 -0.467 1.213
H -1.328 3.932 -3.075
C -0.340 -2.608 2.221
O 2.596 -3.181 1.573
H 0.829 2.782 0.738
C -1.696 -0.161 -0.414
H 0.532 -2.444 2.846
H -2.261 -3.052 0.700

Structure: Cc1c(O)c(CCO)c(O[C@@H](C)C=O)c(CCl)c1[C@H](CO)N(C)C